# Computed conformers (isolated molecules, atoms numbered as in the SMILES, hydrogens last, from a machine-learned potential, ±0.1 kcal/mol)

## O[C@@H]1N[C@@H]2CC[C@@]23CCO[C@@H]13

{"conformer": "1", "shape": "H12-O1-C2-N3 -44°", "relative_energy_kcal_per_mol": 0.00}
{"conformer": "2", "shape": "H12-O1-C2-N3 44°", "relative_energy_kcal_per_mol": 2.94}
{"conformer": "3", "shape": "H12-O1-C2-N3 63°", "relative_energy_kcal_per_mol": 3.73}
{"conformer": "4", "shape": "H12-O1-C2-N3 -67°", "relative_energy_kcal_per_mol": 6.31}
{"conformer": "5", "shape": "H12-O1-C2-N3 -172°", "relative_energy_kcal_per_mol": 7.81}

## O[C@@H]1N[C@@H]2CC[C@]23CCO[C@H]13

{"conformer": "1", "shape": "H12-O1-C2-N3 99°; hydrogen bond O1-H···O10 1.97 Å", "relative_energy_kcal_per_mol": 0.00}
{"conformer": "2", "shape": "H12-O1-C2-N3 106°; hydrogen bond O1-H···O10 1.99 Å", "relative_energy_kcal_per_mol": 0.36}
{"conformer": "3", "shape": "H12-O1-C2-N3 118°; hydrogen bond O1-H···O10 1.90 Å", "relative_energy_kcal_per_mol": 1.52}
{"conformer": "4", "shape": "H12-O1-C2-N3 -70°", "relative_energy_kcal_per_mol": 6.17}